Geometry and vibrations of C#CCCC(=O)O/N=C/C(F)F, C7H7F2NO2 (calculated, isolated molecules, Å, at the energy minimum)

Frequencies (harmonic, cm-1): 26, 33, 53, 60, 83, 122, 133, 227, 230, 256, 319, 330, 455, 491, 499, 553, 572, 613, 649, 658, 747, 784, 929, 950, 964, 979, 1044, 1080, 1108, 1122, 1138, 1179, 1197, 1307, 1315, 1319, 1381, 1410, 1424, 1469, 1487, 1701, 1855, 2180, 3064, 3073, 3101, 3121, 3138, 3158, 3464
Zero-point energy: 83.7 kcal/mol
Entropy at 298.15 K (vibrations below 60 cm^-1 counted as 60): 478.9 J/(mol K)
Rotational constants (GHz): 3.712, 0.255, 0.250

19
C#CCCC(=O)O/N=C/C(F)F C7H7F2NO2
N 0.9415 -1.8633 0.2836
H -1.6633 0.9708 -0.1827
H 2.1947 -3.9088 0.8956
C 0.7922 -2.9175 -0.4092
F 0.7329 -5.1311 0.2913
C 1.5812 -4.1085 0.0212
C -0.6449 1.3592 -0.1696
F 2.3752 -4.5106 -1.0018
C 0.2479 0.3328 0.4698
H 0.4498 3.0522 0.5848
H 0.1388 -2.9930 -1.2722
H -0.3470 1.4766 -1.2115
H -2.8125 5.1982 -1.0392
O 0.9387 0.4820 1.4283
H -0.8659 2.5446 1.6125
C -2.1747 4.4846 -0.5804
O 0.1399 -0.8423 -0.2442
C -0.5772 2.6894 0.5723
C -1.4474 3.6846 -0.0488